**Geometry (computed, gas phase, Å, at the energy minimum)**

20
C6H4F6O4
C -1.17 -2.10 -1.09
C -0.12 0.70 0.96
O 0.98 -1.28 0.20
C 2.03 2.76 2.85
H -1.06 1.22 0.94
F 1.80 3.93 3.41
O -0.64 -1.86 -2.38
H -2.20 -2.45 -1.14
C -0.00 -0.59 0.26
O -1.19 -0.92 -0.33
H 1.90 0.65 1.59
F -0.89 -1.24 -4.42
H -0.51 -2.84 -0.63
F -2.45 -2.43 -3.55
F -2.21 -0.39 -2.95
F 3.04 2.88 2.00
C -1.54 -1.48 -3.31
O 0.89 2.37 2.23
C 0.95 1.17 1.58
F 2.40 1.90 3.79

Structure: O=C(/C=C/OC(F)(F)F)OCOC(F)(F)F

20
C6H4F6O4
F 0.96 -1.94 -3.07
C 1.06 1.21 1.76
H -2.08 -0.08 -1.76
F -0.77 -2.12 -4.32
H 1.97 1.64 2.17
H -1.04 -0.00 -3.23
O 0.06 0.97 2.66
C -0.31 -2.35 -3.09
O -1.28 0.02 0.40
F -0.33 -3.65 -2.87
C -0.26 0.35 -0.15
C 0.33 1.34 3.94
H 1.77 1.15 -0.18
O -0.07 0.24 -1.50
F 0.56 2.65 4.03
C 0.94 0.93 0.47
F 1.40 0.72 4.42
F -0.72 1.03 4.67
O -1.06 -1.76 -2.14
C -1.13 -0.35 -2.21

Structure: O=C(/C=C\OC(F)(F)F)OCOC(F)(F)F

25
C8H11F3O3
C -1.28 1.65 -2.26
O 0.88 1.48 1.90
C 1.01 1.61 0.51
H 1.94 1.14 0.15
H -1.10 1.29 0.32
F 0.49 -2.86 -1.57
H 0.69 0.92 -2.17
C -1.17 -1.18 0.14
C -0.18 0.95 -0.15
H 2.92 1.50 2.29
H -1.75 -3.12 0.78
O -0.03 -0.47 0.11
C 1.99 2.02 2.58
H -1.28 1.81 -3.33
C -0.21 1.18 -1.63
C -0.87 -2.65 0.34
H -2.19 1.88 -1.72
F -1.61 -3.26 -1.81
H 1.82 1.88 3.64
H 2.11 3.08 2.36
C -0.58 -3.35 -0.96
H -0.01 -2.78 0.99
H 1.03 2.67 0.22
F -0.36 -4.66 -0.74
O -2.27 -0.72 0.02

Structure: C=C[C@H](COC)OC(=O)CC(F)(F)F

31
C10H19NO
N 1.71 -0.34 0.62
C -0.96 0.25 -0.87
C -1.90 -0.03 0.31
C 1.25 1.18 -1.29
H -1.28 -0.12 1.21
H -2.07 -2.18 -0.00
H 1.20 1.17 -2.38
H 2.61 1.53 0.94
H 3.76 0.24 0.52
C -2.71 -1.31 0.13
H -1.56 0.28 -1.78
H -3.35 -1.47 0.99
C -2.85 1.16 0.51
O -0.13 -1.97 -1.43
H 3.00 0.29 2.12
H -3.48 1.29 -0.38
H 2.25 -0.78 -1.40
C 1.95 -1.73 1.00
H 1.12 -2.36 0.69
H -2.31 2.09 0.69
H 2.04 -1.79 2.08
C -0.13 1.54 -0.71
H -3.35 -1.23 -0.75
H -0.02 1.78 0.34
C 2.83 0.47 1.06
C 1.48 -0.25 -0.82
H -0.58 2.39 -1.21
H -3.51 0.98 1.36
H 2.03 1.88 -1.01
C 0.09 -0.84 -1.07
H 2.86 -2.13 0.55

Structure: CC(C)[C@H]1CC[C@@H](N(C)C)C1=O

22
C7H12N2O
H -2.33 1.14 0.66
C 2.20 -1.43 1.39
C 1.17 -1.69 0.32
H 3.08 -1.11 -0.62
N -1.56 0.93 0.05
C -2.52 2.72 -1.27
H 1.10 0.31 -0.43
H -0.43 -1.25 1.99
C 2.63 -1.86 0.01
C 0.43 -0.54 -0.28
O -0.54 1.55 -1.90
H 2.36 -0.41 1.68
H -2.16 3.66 -0.86
C -0.74 -0.08 0.56
H 2.30 -2.15 2.19
H 0.06 -0.78 -1.28
H -2.70 2.85 -2.33
N -1.08 -0.52 1.70
H 3.01 -2.86 -0.11
C -1.44 1.68 -1.10
H -3.44 2.45 -0.77
H 0.60 -2.61 0.42

Structure: CC(=O)NC(=N)CC1CC1

39
C11H15ClF6N2O4
H 0.58 -1.08 -2.64
C 0.81 1.02 -0.84
C -1.41 1.46 1.82
C -0.01 -1.24 0.11
F 3.00 0.00 0.91
C -0.70 -1.90 1.34
Cl -1.31 -3.01 -1.56
O -1.07 0.85 0.58
H 1.74 0.52 -1.12
C -0.09 0.86 -2.08
C 1.27 2.46 -0.57
C 2.16 0.20 1.93
F 2.43 2.45 0.11
H -0.76 2.30 2.06
O 0.93 0.60 1.58
H -2.47 -0.85 1.35
F 2.67 1.14 2.71
F 0.42 3.19 0.14
C -0.36 -0.61 -2.35
H -1.89 -0.87 -0.88
H 1.84 -2.18 0.77
C -0.93 -1.31 -1.12
H -2.43 1.82 1.67
H 1.97 -1.51 -0.85
H -1.05 -0.71 -3.18
H -0.23 -1.51 2.24
H 0.41 1.31 -2.93
N -1.39 1.64 -2.01
C 0.20 0.29 0.38
H 1.04 -2.98 -0.56
F 1.52 3.09 -1.72
F 2.14 -0.93 2.65
O -2.44 1.03 -2.14
O -1.29 2.85 -1.88
H -2.61 -2.38 0.80
N -2.14 -1.80 1.48
H -1.39 0.74 2.64
H -0.46 -2.96 1.30
C 1.30 -2.01 -0.15

Structure: CO[C@]1(OC(F)(F)F)[C@H](C(F)(F)F)[C@H]([N+](=O)[O-])C[C@@H](Cl)[C@]1(C)CN